# Electron affinities of radicals (computed, isolated molecules, 298.15 K, from a machine-learned potential, ±0.6 kcal/mol)

radical,anion,electron affinity (kcal/mol)
[NH]c1ccc(-c2ccccn2)cc1,[NH-]c1ccc(-c2ccccn2)cc1,46.5
[NH]C(=O)c1cc([N+](=O)[O-])no1,[NH-]C(=O)c1cc([N+](=O)[O-])no1,91.0
O=S(=O)([N]CS)c1cccc(-c2ccccc2)c1,O=S(=O)([N-]CS)c1cccc(-c2ccccc2)c1,83.7
O=S(=O)(NC[S])c1cccc(-c2ccccc2)c1,O=S(=O)(NC[S-])c1cccc(-c2ccccc2)c1,67.7
O=C1[CH]CC(Cl)CC1c1ccccc1,O=C1[CH-]CC(Cl)CC1c1ccccc1,46.9
O=C1CCC(Cl)C[C]1c1ccccc1,O=C1CCC(Cl)C[C-]1c1ccccc1,53.0
[CH2]C(=O)CCC(=O)OC(C)CCC(C)=O,[CH2-]C(=O)CCC(=O)OC(C)CCC(C)=O,56.5
CC(=O)[CH]CC(=O)OC(C)CCC(C)=O,CC(=O)[CH-]CC(=O)OC(C)CCC(C)=O,54.5
CC(=O)C[CH]C(=O)OC(C)CCC(C)=O,CC(=O)C[CH-]C(=O)OC(C)CCC(C)=O,46.6
CC(=O)[CH]CC(C)OC(=O)CCC(C)=O,CC(=O)[CH-]CC(C)OC(=O)CCC(C)=O,47.5
[CH2]C(=O)CCC(C)OC(=O)CCC(C)=O,[CH2-]C(=O)CCC(C)OC(=O)CCC(C)=O,51.3
[C]#CCC(C=C)OCC=CCCl,[C-]#CCC(C=C)OCC=CCCl,76.2